**Enthalpies of homolysis, calculated (isolated molecules, 298.15 K, ±0.019 eV)**

COC(CCl)OC

bond	radicals formed	enthalpy of homolysis (eV)
C-O	methyl radical, [CH3] + COC([O])CCl	3.655
C-Cl	[CH2]C(OC)OC + chlorine atom, [Cl]	3.658
C-O	methoxy radical, C[O] + CO[CH]CCl	3.712
C-C	CO[CH]OC + [CH2]Cl	3.744
C-H	CO[C](CCl)OC + hydrogen atom, [H]	4.049
C-H	[CH2]OC(CCl)OC + hydrogen atom, [H]	4.198
C-H	COC([CH]Cl)OC + hydrogen atom, [H]	4.251

CCC1C=CCC1

bond	radicals formed	enthalpy of homolysis (eV)
C-C	ethyl radical, [CH2]C + [CH]1C=CCC1	3.166
C-H	CC[C]1C=CCC1 + hydrogen atom, [H]	3.580
C-H	CCC1C=C[CH]C1 + hydrogen atom, [H]	3.663
C-C	methyl radical, [CH3] + [CH2]C1C=CCC1	3.890
C-H	CCC1[CH]CC=C1 + hydrogen atom, [H]	4.220
C-H	C[CH]C1C=CCC1 + hydrogen atom, [H]	4.290
C-H	[CH2]CC1C=CCC1 + hydrogen atom, [H]	4.392
C-H	CCC1C=[C]CC1 + hydrogen atom, [H]	4.924
C-H	CCC1[C]=CCC1 + hydrogen atom, [H]	4.926

Brc1ccn[nH]1

bond	radicals formed	enthalpy of homolysis (eV)
C-Br	bromine atom, [Br] + [c]1ccn[nH]1	3.725
N-H	BrC1=CC=N[N]1 + hydrogen atom, [H]	4.532
C-H	Brc1c[c]n[nH]1 + hydrogen atom, [H]	5.084
C-H	Brc1[c]cn[nH]1 + hydrogen atom, [H]	5.274